# Computed acidities (gas phase, 298.15 K, ±0.5 kcal/mol)

## CS(=O)(=O)c1c(CO)cccc1N=Cc1cnc2[nH]nnc2c1

ion formed: atom; deprotonation enthalpy (kcal/mol)
CS(=O)(=O)c1c(CO)cccc1N=Cc1cnc2[n-]nnc2c1: N; 322.2
[CH2-]S(=O)(=O)c1c(CO)cccc1N=Cc1cnc2[nH]nnc2c1: C; 354.4
CS(=O)(=O)c1c(C[O-])cccc1N=Cc1cnc2[nH]nnc2c1: O; 357.3

## N#Cc1cc(Cl)ccc1N

N#Cc1cc(Cl)ccc1[NH-]: N; 345.8

## OC1CCC(Br)CC1

[O-]C1CCC(Br)CC1: O; 367.0

## CC(=O)NCCc1cccc(C(N)=O)c1

CC(=O)[N-]CCc1cccc(C(N)=O)c1: N; 344.9
CC(=O)NCCc1cccc(C([NH-])=O)c1: N; 350.4
[CH2-]C(=O)NCCc1cccc(C(N)=O)c1: C; 362.3

## CCCC(O)C#N

CCCC([O-])C#N: O; 355.3
CCC[C-](O)C#N: C; 374.7

## OCN1CCC(S)C1

OCN1CCC([S-])C1: S; 347.8
[O-]CN1CCC(S)C1: O; 365.3

## CCC(C)P(=O)(O)O

CCC(C)P(=O)([O-])O: O; 331.8

## CC(=O)NC(CO)OP(=O)(O)O

CC(=O)NC(CO)OP(=O)([O-])O: O; 320.0
CC(=O)[N-]C(CO)OP(=O)(O)O: N; 337.6
[CH2-]C(=O)NC(CO)OP(=O)(O)O: C; 351.4